# Computed electron affinities of radicals (gas phase, 298.15 K, machine-learned potential, ±0.02 eV)

radical: anion | electron affinity (eV)
COCN(C)C(=O)[CH]c1ccc(OC)cc1: COCN(C)C(=O)[CH-]c1ccc(OC)cc1 | 1.827
COC(=O)OC(c1ccccn1)c1cc2c(nn1)C[N]2: COC(=O)OC(c1ccccn1)c1cc2c(nn1)C[N-]2 | 2.756
[CH2]C(=O)C1CCCC(CN)C1: [CH2-]C(=O)C1CCCC(CN)C1 | 1.842
CC(=O)[C]1CCCC(CN)C1: CC(=O)[C-]1CCCC(CN)C1 | 1.551
CC(=O)C1CCCC(C[NH])C1: CC(=O)C1CCCC(C[NH-])C1 | 1.000
[O]C(=O)CCCO[N+](=O)[O-]: O=C([O-])CCCO[N+](=O)[O-] | 3.827
O=C(O)[CH]CCO[N+](=O)[O-]: O=C(O)[CH-]CCO[N+](=O)[O-] | 2.269